# Heats of reaction, computed (isolated molecules, 298.15 K, ±0.6 kcal/mol)

reaction: reaction enthalpy (kcal/mol) | Gibbs energy of reaction (kcal/mol)
C1NC2CSC2O1 + ClCl → ClC12CSC1OCN2 + Cl: -29.4 | -29.0
C1NC2CSC2O1 + ClCl → ClC1NC2CSC2O1 + Cl: -29.8 | -29.6
C1NC2CSC2O1 + OO → O=S1CC2NCOC21 + O: -47.7 | -46.8
C1NC2CSNC2CO1 + ClCl → ClC12CSNC1COCN2 + Cl: -37.0 | -36.3
C1NC2CSNC2CO1 + ClCl → ClC1SNC2COCNC21 + Cl: -30.1 | -29.6
C1NC2NCOC2N1 + ClCl → ClC1NC2NCOC2N1 + Cl: -38.8 | -38.6
C1NC2NCOC2N1 + ClCl → ClC12NCNC1OCN2 + Cl: -31.8 | -31.2
C1NC2OCC2S1 + ClCl → ClC12NCSC1CO2 + Cl: -32.7 | -32.0
C1NC2OCC2S1 + ClCl → ClC1NC2OCC2S1 + Cl: -29.6 | -29.1
C1NC2OCC2S1 + OO → O=S1CNC2OCC21 + O: -50.9 | -49.4
C1NC2OCOC2O1 + ClCl → ClC1OC2NCOC2O1 + Cl: -36.1 | -35.3
C1NC2OCOC2O1 + ClCl → ClC12NCOC1OCO2 + Cl: -30.1 | -29.5
C1NC2SCCC2O1 + ClCl → ClC12CCSC1NCO2 + Cl: -34.4 | -33.8
C1NC2SCCC2O1 + OO → O=S1CCC2OCNC21 + O: -50.1 | -48.7
C1NC2SCCC2O1 + ClCl → ClC12NCOC1CCS2 + Cl: -28.7 | -28.2
C1NC2SCCC2S1 + ClCl → ClC12CCSC1NCS2 + Cl: -31.2 | -30.5
C1NC2SCCC2S1 + OO → O=S1CCC2SCNC21 + O: -49.4 | -48.2
C1NC2SCCC2S1 + ClCl → ClC12NCSC1CCS2 + Cl: -30.4 | -29.6
C1NC2SCCC2S1 + OO → O=S1CNC2SCCC21 + O: -51.6 | -49.9
C1NC2c3nn[nH]c3CCC2S1 + OO → O=S1CNC2c3nn[nH]c3CCC21 + O: -50.4 | -48.7
C1NC2c3nn[nH]c3CCC2S1 + ClCl → ClC1Cc2[nH]nnc2C2NCSC12 + Cl: -29.1 | -28.6
C1NC2c3nn[nH]c3CCC2S1 + ClCl → ClC12CCc3[nH]nnc3C1NCS2 + Cl: -31.0 | -30.1